Computed bond lengths and angles of O=C1O[C@H](C(F)(F)F)C[C@@H]1C1CC1 (isolated molecules, atoms numbered as in the SMILES, hydrogens last)

bond	length (Å)
O1=C2	1.191
C2-O3	1.369
O3-C4	1.423
C4-C5	1.514
C5-F6	1.339
C5-F7	1.331
C5-F8	1.330
C4-C9	1.525
C9-C10	1.525
C10-C11	1.499
C11-C12	1.504
C12-C13	1.504
C10-C2	1.522
C13-C11	1.497

angle	value (degrees)
O1-C2-O3	121.8
O1-C2-C10	128.9
O3-C2-C10	109.3
C2-O3-C4	110.4
O3-C4-C5	108.0
O3-C4-C9	106.4
C5-C4-C9	113.6
C4-C5-F6	109.1
C4-C5-F7	112.2
C4-C5-F8	111.8
F6-C5-F7	107.8
F6-C5-F8	107.9
F7-C5-F8	107.9
C4-C9-C10	102.0